**Computed reaction thermochemistry (gas phase, 298.15 K, ±1.5 to 4 kJ/mol)**

| reaction | type | heat of reaction (kJ/mol) |
| --- | --- | --- |
| B(CC1CC1)C1CCC1 + C ⇌ CBC1CCC1 + CC1CC1 | exchange of groups with methane | 4 |
| B(CC1CC1)c1ccco1 + ClCl ⇌ ClC1CC1CBc1ccco1 + Cl | chlorination of a saturated carbon | -122 |
| B(CCc1ccccc1)c1cccs1 + ClCl ⇌ Clc1ccccc1CCBc1cccs1 + Cl | chlorination of the aromatic ring | -127 |
| B(Cc1ccccc1)C1CCC1 + C ⇌ CBC1CCC1 + Cc1ccccc1 | exchange of groups with methane | 11 |
| B(Cc1ccccc1)c1cccs1 + O[N+](=O)[O-] ⇌ O=[N+]([O-])c1ccsc1BCc1ccccc1 + O | nitration of the aromatic ring with nitric acid | -102 |
| BC + ClCl ⇌ BCCl + Cl | chlorination of a saturated carbon | -111 |
| BCB(O)O + ClCl ⇌ BC(Cl)B(O)O + Cl | chlorination of a saturated carbon | -117 |
| BCBr + N ⇌ BCN + Br | exchange of bromine for amino | 25 |
| BCC + ClCl ⇌ BCCCl + Cl | chlorination of a saturated carbon | -123 |
| BCC#N + C ⇌ BC + CC#N | exchange of groups with methane | 3 |
| BCC(C)(C)C + C ⇌ BC + CC(C)(C)C | exchange of groups with methane | 1 |